Conformers, calculated (isolated molecules, atoms numbered as in the SMILES, hydrogens last, machine-learned potential, ±0.4 kJ/mol):

**COC(=O)[C@H]1C[C@H](C(=O)O)[C@H]1C(C)(C)CNO**

conformer	shape	energy above the lowest (kJ/mol)
1	C1-O2-C3-O4 -1°; O2-C3-C5-C6 164°; C6-C7-C8-O9 -51°; C7-C8-O10-H25 178°; C7-C11-C12-C13 54°; hydrogen bond O17-H···O9 2.14 Å	0.00
2	C1-O2-C3-O4 -2°; O2-C3-C5-C6 161°; C6-C7-C8-O9 -48°; C7-C8-O10-H25 -180°; C7-C11-C12-C13 -55°; hydrogen bond O17-H···O4 2.17 Å	0.79
3	C1-O2-C3-O4 2°; O2-C3-C5-C6 -22°; C6-C7-C8-O9 -83°; C7-C8-O10-H25 -177°; C7-C11-C12-C13 54°; hydrogen bond N16-H···O9 2.14 Å	2.42
4	C1-O2-C3-O4 1°; O2-C3-C5-C6 -19°; C6-C7-C8-O9 -46°; C7-C8-O10-H25 179°; C7-C11-C12-C13 -65°	4.59
5	C1-O2-C3-O4 3°; O2-C3-C5-C6 -16°; C6-C7-C8-O9 159°; C7-C8-O10-H25 -177°; C7-C11-C12-C13 167°; hydrogen bond O17-H···O9 2.06 Å	5.45

**COC(=O)[C@H]1C[C@H](C(=O)O)[C@@H]1C(C)(C)CNO**

conformer	shape	energy above the lowest (kJ/mol)
1	C1-O2-C3-O4 -3°; O2-C3-C5-C6 105°; C6-C7-C8-O9 161°; C7-C8-O10-H25 -179°; C7-C11-C12-C13 55°; hydrogen bond O17-H···O4 2.03 Å	0.00
2	C1-O2-C3-O4 -3°; O2-C3-C5-C6 139°; C6-C7-C8-O9 -20°; C7-C8-O10-H25 -180°; C7-C11-C12-C13 -57°	10.41
3	C1-O2-C3-O4 -2°; O2-C3-C5-C6 134°; C6-C7-C8-O9 -17°; C7-C8-O10-H25 -180°; C7-C11-C12-C13 61°	10.87
4	C1-O2-C3-O4 -1°; O2-C3-C5-C6 137°; C6-C7-C8-O9 160°; C7-C8-O10-H25 -178°; C7-C11-C12-C13 -60°	13.13
5	C1-O2-C3-O4 1°; O2-C3-C5-C6 -51°; C6-C7-C8-O9 -16°; C7-C8-O10-H25 180°; C7-C11-C12-C13 -58°	14.54